Deprotonation enthalpies, computed (gas phase, 298.15 K, ±3 kJ/mol)

**O=C(O)CC=Cc1cccc(C(F)(F)F)c1**

{"ion_formed": "O=C([O-])CC=Cc1cccc(C(F)(F)F)c1", "atom": "O", "deprotonation_enthalpy_kj_per_mol": 1401.6}
{"ion_formed": "O=C(O)[CH-]C=Cc1cccc(C(F)(F)F)c1", "atom": "C", "deprotonation_enthalpy_kj_per_mol": 1412.9}

**O=C(O)CC=Cc1cccc(Cl)c1**

{"ion_formed": "O=C([O-])CC=Cc1cccc(Cl)c1", "atom": "O", "deprotonation_enthalpy_kj_per_mol": 1409.1}
{"ion_formed": "O=C(O)[CH-]C=Cc1cccc(Cl)c1", "atom": "C", "deprotonation_enthalpy_kj_per_mol": 1420.5}

**O=C(O)c1cccc(C=CCC2CC2)c1**

{"ion_formed": "O=C([O-])c1cccc(C=CCC2CC2)c1", "atom": "O", "deprotonation_enthalpy_kj_per_mol": 1420.3}

**O=C(O)c1cccc(C=CCS)c1**

{"ion_formed": "O=C([O-])c1cccc(C=CCS)c1", "atom": "O", "deprotonation_enthalpy_kj_per_mol": 1410.7}
{"ion_formed": "O=C(O)c1cccc(C=CC[S-])c1", "atom": "S", "deprotonation_enthalpy_kj_per_mol": 1446.0}

**O=C(O)c1cccc(C=CC[N+](=O)[O-])c1**

{"ion_formed": "O=C(O)c1cccc(C=C[CH-][N+](=O)[O-])c1", "atom": "C", "deprotonation_enthalpy_kj_per_mol": 1388.0}
{"ion_formed": "O=C([O-])c1cccc(C=CC[N+](=O)[O-])c1", "atom": "O", "deprotonation_enthalpy_kj_per_mol": 1397.4}

**O=CCC=Cc1cccc(-c2ccccc2)c1**

{"ion_formed": "O=C[CH-]C=Cc1cccc(-c2ccccc2)c1", "atom": "C", "deprotonation_enthalpy_kj_per_mol": 1421.5}

**O=CCC=Cc1cccc(Br)c1**

{"ion_formed": "O=C[CH-]C=Cc1cccc(Br)c1", "atom": "C", "deprotonation_enthalpy_kj_per_mol": 1408.6}

**O=CCC=Cc1cccc(C(F)(F)F)c1**

{"ion_formed": "O=C[CH-]C=Cc1cccc(C(F)(F)F)c1", "atom": "C", "deprotonation_enthalpy_kj_per_mol": 1402.7}